**Computed electron affinities of radicals (isolated molecules, 298.15 K, ±0.6 kcal/mol)**

radical,anion,electron affinity (kcal/mol)
[CH2]S(=O)(=O)C(=CC=C)C(=O)C=O,C=CC=C(C(=O)C=O)S([CH2-])(=O)=O,64.9
C=CC=C(C(=O)[CH]C#N)C(F)F,C=CC=C(C(=O)[CH-]C#N)C(F)F,76.0
C=CC=C(C(=O)[CH]C(C)=O)C1CCC1,C=CC=C(C(=O)[CH-]C(C)=O)C1CCC1,69.8
[CH2]C(=O)CC(=O)C(=CC=C)C1CCC1,C=CC=C(C(=O)CC([CH2-])=O)C1CCC1,52.5